# Conformers (computed, gas phase, atoms numbered as in the SMILES, hydrogens last, ±0.4 kJ/mol)

## C=C(C)CC(=C=O)C(=C)C

conformer: shape, relative energy (kJ/mol)
1: C1-C2-C4-C5 132°; C2-C4-C5-C6 111°; C4-C5-C8-C9 0°, 0.00
2: C1-C2-C4-C5 -7°; C2-C4-C5-C6 105°; C4-C5-C8-C9 3°, 0.81
3: C1-C2-C4-C5 -105°; C2-C4-C5-C6 12°; C4-C5-C8-C9 -1°, 1.11
4: C1-C2-C4-C5 -9°; C2-C4-C5-C6 112°; C4-C5-C8-C9 154°, 9.41

## O[C@@H](Cc1ccco1)[C@@H]1CO1

1: H12-O1-C2-C3 -78°; O1-C2-C3-C4 -172°; C2-C3-C4-C5 -116°; O1-C2-C9-C10 29°; hydrogen bond O1-H···O11 2.21 Å, 0.00
2: H12-O1-C2-C3 -75°; O1-C2-C3-C4 65°; C2-C3-C4-C5 -89°; O1-C2-C9-C10 33°, 1.71
3: H12-O1-C2-C3 -176°; O1-C2-C3-C4 -176°; C2-C3-C4-C5 96°; O1-C2-C9-C10 138°, 2.27
4: H12-O1-C2-C3 -61°; O1-C2-C3-C4 70°; C2-C3-C4-C5 114°; O1-C2-C9-C10 28°, 3.71
5: H12-O1-C2-C3 -174°; O1-C2-C3-C4 70°; C2-C3-C4-C5 -81°; O1-C2-C9-C10 139°, 6.56

## O[C@@H](Cc1ccco1)[C@H]1CO1

1: H12-O1-C2-C3 -162°; O1-C2-C3-C4 67°; C2-C3-C4-C5 -86°; O1-C2-C9-C10 -34°; hydrogen bond O1-H···O11 2.16 Å, 0.00
2: H12-O1-C2-C3 -166°; O1-C2-C3-C4 -179°; C2-C3-C4-C5 -117°; O1-C2-C9-C10 -32°; hydrogen bond O1-H···O11 2.21 Å, 0.36
3: H12-O1-C2-C3 -165°; O1-C2-C3-C4 -174°; C2-C3-C4-C5 98°; O1-C2-C9-C10 -32°; hydrogen bond O1-H···O11 2.18 Å, 0.98
4: H12-O1-C2-C3 45°; O1-C2-C3-C4 -68°; C2-C3-C4-C5 -116°; O1-C2-C9-C10 97°, 4.59
5: H12-O1-C2-C3 -44°; O1-C2-C3-C4 68°; C2-C3-C4-C5 115°; O1-C2-C9-C10 95°, 5.20

## c1cnc2c(c1)C[C@@H](Oc1cnsc1)CCCC2

1: C7-C8-O9-C10 -159°; C8-O9-C10-C11 -178°, 0.00
2: C7-C8-O9-C10 -78°; C8-O9-C10-C11 175°, 0.39
3: C7-C8-O9-C10 -156°; C8-O9-C10-C11 -175°, 0.92
4: C7-C8-O9-C10 -70°; C8-O9-C10-C11 -15°, 2.67
5: C7-C8-O9-C10 -163°; C8-O9-C10-C11 13°, 3.90

## CN[C@@H](Nc1nc(P(C)C)n[nH]1)[C@H](C)[C@H]1CCCOC1

1: C1-N2-C3-N4 178°; N2-C3-N4-C5 -70°; C3-N4-C5-N6 -147°; N6-C7-P8-C9 -164°; N2-C3-C13-C14 -55°; C13 on C15 equatorial; hydrogen bond N12-H···N2 2.25 Å, 0.00
2: C1-N2-C3-N4 71°; N2-C3-N4-C5 61°; C3-N4-C5-N6 140°; N6-C7-P8-C9 -162°; N2-C3-C13-C14 -53°; C13 on C15 equatorial; hydrogen bond N12-H···N2 2.25 Å, 1.18
3: C1-N2-C3-N4 67°; N2-C3-N4-C5 69°; C3-N4-C5-N6 140°; N6-C7-P8-C9 158°; N2-C3-C13-C14 -174°; C13 on C15 equatorial; hydrogen bond N12-H···N2 2.28 Å, 3.91
4: C1-N2-C3-N4 72°; N2-C3-N4-C5 58°; C3-N4-C5-N6 141°; N6-C7-P8-C9 47°; N2-C3-C13-C14 64°; C13 on C15 equatorial; hydrogen bond N12-H···N2 2.22 Å, 5.02
5: C1-N2-C3-N4 -58°; N2-C3-N4-C5 -121°; C3-N4-C5-N6 19°; N6-C7-P8-C9 163°; N2-C3-C13-C14 171°; C13 on C15 equatorial, 13.62

## C=C(C)[C@@H](O)/C=C\N

1: C1-C2-C4-O5 118°; C2-C4-O5-H15 -53°; C2-C4-C6-C7 -95°; C6-C7-N8-H18 -22°; hydrogen bond N8-H···O5 2.06 Å, 0.00
2: C1-C2-C4-O5 -8°; C2-C4-O5-H15 80°; C2-C4-C6-C7 176°; C6-C7-N8-H18 27°; hydrogen bond N8-H···O5 2.26 Å, 0.83
3: C1-C2-C4-O5 117°; C2-C4-O5-H15 -59°; C2-C4-C6-C7 -163°; C6-C7-N8-H18 25°; hydrogen bond N8-H···O5 2.09 Å, 2.38
4: C1-C2-C4-O5 118°; C2-C4-O5-H15 -59°; C2-C4-C6-C7 70°; C6-C7-N8-H18 -30°, 4.15
5: C1-C2-C4-O5 -12°; C2-C4-O5-H15 162°; C2-C4-C6-C7 107°; C6-C7-N8-H18 151°, 6.59